## Conformers of CC(=O)SCN(C)C (computed, isolated molecules, atoms numbered as in the SMILES, hydrogens last, machine-learned potential, ±0.004 eV)

conformer	shape	relative energy (eV)
1	C1-C2-S4-C5 179°; C2-S4-C5-N6 -98°; S4-C5-N6-C7 -64°	0.000
2	C1-C2-S4-C5 180°; C2-S4-C5-N6 -178°; S4-C5-N6-C7 65°	0.107
3	C1-C2-S4-C5 180°; C2-S4-C5-N6 -103°; S4-C5-N6-C7 -166°	0.139
4	C1-C2-S4-C5 177°; C2-S4-C5-N6 178°; S4-C5-N6-C7 -75°	0.198